# Conformers, calculated (gas phase, atoms numbered as in the SMILES, hydrogens last, ±0.1 kcal/mol)

## O=C(O)C/C=C(\C(=O)O)C1CC1

| conformer | shape | energy above the lowest (kcal/mol) |
| --- | --- | --- |
| 1 | O1-C2-O3-H13 -180°; O1-C2-C4-C5 102°; C2-C4-C5-C6 96°; C5-C6-C7-O8 -29°; C6-C7-O9-H17 178°; hydrogen bond O3-H···O8 1.79 Å | 0.00 |
| 2 | O1-C2-O3-H13 0°; O1-C2-C4-C5 -3°; C2-C4-C5-C6 -180°; C5-C6-C7-O8 -5°; C6-C7-O9-H17 -179° | 0.39 |
| 3 | O1-C2-O3-H13 1°; O1-C2-C4-C5 -13°; C2-C4-C5-C6 -72°; C5-C6-C7-O8 8°; C6-C7-O9-H17 -180° | 1.16 |
| 4 | O1-C2-O3-H13 1°; O1-C2-C4-C5 -10°; C2-C4-C5-C6 -66°; C5-C6-C7-O8 -11°; C6-C7-O9-H17 -179° | 1.54 |

## CS[C@@]1(CO[C@@]23CCC[C@H]2COC3)Cc2ccccc2CN1

| conformer | shape | energy above the lowest (kcal/mol) |
| --- | --- | --- |
| 1 | C1-S2-C3-C4 64°; S2-C3-C4-O5 173°; C3-C4-O5-C6 139°; C4-O5-C6-C7 75°; hydrogen bond N22-H···O12 2.26 Å | 0.00 |
| 2 | C1-S2-C3-C4 76°; S2-C3-C4-O5 -73°; C3-C4-O5-C6 161°; C4-O5-C6-C7 58° | 0.33 |
| 3 | C1-S2-C3-C4 70°; S2-C3-C4-O5 71°; C3-C4-O5-C6 -150°; C4-O5-C6-C7 80° | 2.97 |
| 4 | C1-S2-C3-C4 57°; S2-C3-C4-O5 54°; C3-C4-O5-C6 148°; C4-O5-C6-C7 72° | 3.03 |
| 5 | C1-S2-C3-C4 63°; S2-C3-C4-O5 63°; C3-C4-O5-C6 157°; C4-O5-C6-C7 64° | 3.68 |

## CS[C@@]1(CO[C@]23CCC[C@@H]2COC3)Cc2ccccc2CN1

| conformer | shape | energy above the lowest (kcal/mol) |
| --- | --- | --- |
| 1 | C1-S2-C3-C4 69°; S2-C3-C4-O5 -176°; C3-C4-O5-C6 -154°; C4-O5-C6-C7 -66° | 0.00 |
| 2 | C1-S2-C3-C4 63°; S2-C3-C4-O5 173°; C3-C4-O5-C6 153°; C4-O5-C6-C7 -81°; hydrogen bond N22-H···O5 2.29 Å | 0.20 |
| 3 | C1-S2-C3-C4 71°; S2-C3-C4-O5 -81°; C3-C4-O5-C6 -136°; C4-O5-C6-C7 -74°; hydrogen bond N22-H···O12 2.21 Å | 1.28 |
| 4 | C1-S2-C3-C4 -90°; S2-C3-C4-O5 -176°; C3-C4-O5-C6 149°; C4-O5-C6-C7 -80° | 1.93 |
| 5 | C1-S2-C3-C4 54°; S2-C3-C4-O5 60°; C3-C4-O5-C6 175°; C4-O5-C6-C7 -80° | 2.61 |

## CS[C@@]1(CO[C@]23CCC[C@H]2COC3)Cc2ccccc2CN1

| conformer | shape | energy above the lowest (kcal/mol) |
| --- | --- | --- |
| 1 | C1-S2-C3-C4 69°; S2-C3-C4-O5 -176°; C3-C4-O5-C6 -172°; C4-O5-C6-C7 -60° | 0.00 |
| 2 | C1-S2-C3-C4 -44°; S2-C3-C4-O5 -58°; C3-C4-O5-C6 -168°; C4-O5-C6-C7 -178° | 0.83 |
| 3 | C1-S2-C3-C4 68°; S2-C3-C4-O5 -178°; C3-C4-O5-C6 171°; C4-O5-C6-C7 169° | 1.02 |
| 4 | C1-S2-C3-C4 -178°; S2-C3-C4-O5 -70°; C3-C4-O5-C6 173°; C4-O5-C6-C7 63° | 2.18 |
| 5 | C1-S2-C3-C4 175°; S2-C3-C4-O5 64°; C3-C4-O5-C6 -180°; C4-O5-C6-C7 -62° | 2.99 |

## CS[C@@H]1C[C@@H]1Cc1ccc([N+](=O)[O-])cn1

| conformer | shape | energy above the lowest (kcal/mol) |
| --- | --- | --- |
| 1 | C1-S2-C3-C4 166°; C4-C5-C6-C7 -151°; C5-C6-C7-C8 124°; C9-C10-N11-O12 -1° | 0.00 |
| 2 | C1-S2-C3-C4 -71°; C4-C5-C6-C7 -156°; C5-C6-C7-C8 109°; C9-C10-N11-O12 -180° | 0.29 |
| 3 | C1-S2-C3-C4 -69°; C4-C5-C6-C7 -158°; C5-C6-C7-C8 105°; C9-C10-N11-O12 -2° | 0.32 |
| 4 | C1-S2-C3-C4 150°; C4-C5-C6-C7 75°; C5-C6-C7-C8 -102°; C9-C10-N11-O12 -179° | 0.73 |

## CS[C@@H]1C[C@H]1Cc1ccc([N+](=O)[O-])cn1

| conformer | shape | energy above the lowest (kcal/mol) |
| --- | --- | --- |
| 1 | C1-S2-C3-C4 145°; C4-C5-C6-C7 147°; C5-C6-C7-C8 86°; C9-C10-N11-O12 180° | 0.00 |
| 2 | C1-S2-C3-C4 142°; C4-C5-C6-C7 149°; C5-C6-C7-C8 -103°; C9-C10-N11-O12 -179° | 0.03 |
| 3 | C1-S2-C3-C4 -76°; C4-C5-C6-C7 147°; C5-C6-C7-C8 90°; C9-C10-N11-O12 -2° | 0.87 |
| 4 | C1-S2-C3-C4 -74°; C4-C5-C6-C7 -78°; C5-C6-C7-C8 -87°; C9-C10-N11-O12 -179° | 1.02 |